Reaction thermochemistry (computed, gas phase, 298.15 K, ±0.7 kcal/mol):

| reaction | type | ΔH (kcal/mol) | ΔG (kcal/mol) |
| --- | --- | --- | --- |
| C=C(C)CP(C)(C)=O + BrBr = CC(Br)(CBr)CP(C)(C)=O | addition of bromine to the C=C bond | -27.5 | -15.1 |
| C=C(C)CP(C)(C)=O + ClCl = C=C(C)CP(C)(=O)CCl + Cl | chlorination of a saturated carbon | -25.6 | -24.8 |
| C=C(C)CP(C)(C)=O + O = CC(C)(O)CP(C)(C)=O | addition of water to the C=C bond | -15.0 | -2.6 |
| C=C(C)CP(C)(C)=O + Cl = CC(C)(Cl)CP(C)(C)=O | addition of hydrogen chloride to the C=C bond | -15.4 | -3.9 |
| CC(=O)Nc1cccnc1CO + ClCl = CC(=O)Nc1ccc(Cl)nc1CO + Cl | chlorination of the aromatic ring | -30.4 | -29.9 |
| CC(=O)Nc1cccnc1CO + C = CC(=O)Nc1cccnc1C + CO | exchange of groups with methane | 7.3 | 4.9 |
| CC(=O)Nc1cccnc1CO + ClCl = CC(=O)Nc1c(Cl)ccnc1CO + Cl | chlorination of the aromatic ring | -26.8 | -26.2 |
| CC(=O)Nc1cccnc1CO = CC(=O)Nc1cccnc1C=O + [H][H] | loss of hydrogen from the alcohol | 13.5 | 5.0 |
| C=CCCC(N)c1ccco1 + C=CC=C = NC(CCC1CC=CCC1)c1ccco1 | Diels-Alder reaction with 1,3-butadiene | -39.4 | -23.9 |
| C=CCCC(N)c1ccco1 + ClCl = C=CCC(Cl)C(N)c1ccco1 + Cl | chlorination of a saturated carbon | -31.2 | -30.3 |
| C=CCCC(N)c1ccco1 + Cl = CC(Cl)CCC(N)c1ccco1 | addition of hydrogen chloride to the C=C bond | -18.5 | -7.2 |
| C=CCCC(N)c1ccco1 + O[N+](=O)[O-] = C=CCCC(N)c1occc1[N+](=O)[O-] + O | nitration of the aromatic ring with nitric acid | -28.7 | -26.5 |
| C=CCc1ccco1 + C = C=CC + Cc1ccco1 | exchange of groups with methane | 1.4 | -0.6 |
| C=CCc1ccco1 + ClCl = C=CCc1ccc(Cl)o1 + Cl | chlorination of the aromatic ring | -26.8 | -26.4 |
| C=CCc1ccco1 + ClCl = C=CC(Cl)c1ccco1 + Cl | chlorination of a saturated carbon | -27.8 | -27.4 |
| C=CCc1ccco1 + Cl = CC(Cl)Cc1ccco1 | addition of hydrogen chloride to the C=C bond | -18.6 | -7.8 |
| N#Cc1ccc(C2CC2)nn1 + ClCl = N#Cc1ccc(C2CC2Cl)nn1 + Cl | chlorination of a saturated carbon | -25.0 | -24.5 |
| N#Cc1ccc(C2CC2)nn1 + [H][H] = CCCc1ccc(C#N)nn1 | opening of the three-membered ring with hydrogen | -34.2 | -26.8 |
| N#Cc1ccc(C2CC2)nn1 + ClCl = N#Cc1ccc(C2(Cl)CC2)nn1 + Cl | chlorination of a saturated carbon | -27.4 | -26.6 |
| N#Cc1ccc(C2CC2)nn1 + O = NC(=O)c1ccc(C2CC2)nn1 | addition of water to the C≡N bond | -25.8 | -14.4 |
| O=CCC(=O)C=CCC(=O)O + O = O=C(O)CC=CC(=O)CC(O)O | hydration of the carbonyl group | -9.6 | 3.0 |
| O=CCC(=O)C=CCC(=O)O + CO = COC(O)(C=CCC(=O)O)CC=O | addition of methanol to the carbonyl group | -9.4 | 3.9 |
| O=CCC(=O)C=CCC(=O)O + O = O=CCC(=O)C(O)CCC(=O)O | addition of water to the C=C bond | -10.5 | 0.9 |
| O=CCC(=O)C=CCC(=O)O + CO = COC(O)CC(=O)C=CCC(=O)O | addition of methanol to the carbonyl group | -14.5 | -0.9 |